## Reaction thermochemistry, computed (isolated molecules, 298.15 K, ±0.03 eV)

reaction: type | heat of reaction (eV) | ΔG (eV) | log10 K
- CC(=O)NCOC(=O)CC(F)(F)F + ClCl (chlorine) = O=C(CCl)NCOC(=O)CC(F)(F)F + Cl (hydrogen chloride): chlorination of a saturated carbon | -1.103 | -1.049 | 17.7
- CC(=O)NCOC(=O)CC(F)(F)F + O (water) = CC(=O)NCO + O=C(O)CC(F)(F)F: hydrolysis of the C(=O)-O bond | 0.128 | 0.050 | -0.8
- CC(=O)NCOC(=O)CC(F)(F)F + O (water) = CC(=O)O (acetic acid) + NCOC(=O)CC(F)(F)F: hydrolysis of the C(=O)-N bond | 0.131 | 0.065 | -1.1
- CC(=O)NCOC(=O)CC(F)(F)F + ClCl (chlorine) = CC(=O)NC(Cl)OC(=O)CC(F)(F)F + Cl (hydrogen chloride): chlorination of a saturated carbon | -1.110 | -1.098 | 18.6
- CC(=O)NCOC(=O)CC(N)=O + C (methane) = CCC(=O)OCNC(C)=O + NC=O (formamide): exchange of groups with methane | 0.335 | 0.209 | -3.5
- CC(=O)NCOC(=O)CC(N)=O + ClCl (chlorine) = CC(=O)NCOC(=O)C(Cl)C(N)=O + Cl (hydrogen chloride): chlorination of a saturated carbon | -0.969 | -0.945 | 16.0
- CC(=O)NCOC(=O)CC(N)=O + ClCl (chlorine) = NC(=O)CC(=O)OCNC(=O)CCl + Cl (hydrogen chloride): chlorination of a saturated carbon | -1.082 | -1.016 | 17.2
- CC(=O)NCOC(=O)CC(N)=O + O (water) = CC(=O)NCOC(=O)CC(=O)O + N (ammonia): hydrolysis of the C(=O)-N bond | 0.117 | 0.138 | -2.3
- CC(=O)NCOC(=O)CC1CC1 + ClCl (chlorine) = CC(=O)NCOC(=O)C(Cl)C1CC1 + Cl (hydrogen chloride): chlorination of a saturated carbon | -1.165 | -1.132 | 19.1
- CC(=O)NCOC(=O)CC1CC1 + [H][H] (hydrogen) = CCCCC(=O)OCNC(C)=O: opening of the three-membered ring with hydrogen | -1.594 | -1.254 | 21.2
- CC(=O)NCOC(=O)CC1CC1 + ClCl (chlorine) = CC(=O)NCOC(=O)CC1(Cl)CC1 + Cl (hydrogen chloride): chlorination of a saturated carbon | -1.157 | -1.133 | 19.2
- CC(=O)NCOC(=O)CC1CC1 + [H][H] (hydrogen) = CC(=O)NCOC(=O)CC(C)C: opening of the three-membered ring with hydrogen | -1.670 | -1.319 | 22.3
- CC(=O)NCOC(=O)CCN + ClCl (chlorine) = NCCC(=O)OCNC(=O)CCl + Cl (hydrogen chloride): chlorination of a saturated carbon | -1.024 | -0.988 | 16.7
- CC(=O)NCOC(=O)CCN + O (water) = CC(=O)NCO + NCCC(=O)O: hydrolysis of the C(=O)-O bond | 0.104 | 0.006 | -0.1
- CC(=O)NCOC(=O)CCN + C (methane) = CC (ethane) + NCCC(=O)OCNC=O: exchange of groups with methane | 0.445 | 0.401 | -6.8
- CC(=O)NCOC(=O)CCN + C (methane) = CCC(=O)OCNC(C)=O + CN (methylamine): exchange of groups with methane | 0.234 | 0.098 | -1.7